# Reaction energies (calculated, gas phase, 298.15 K, machine-learned potential, ±2 kJ/mol)

reaction,reaction enthalpy (kJ/mol)
CC(C)c1nc(S)co1 + chlorine (ClCl) ⇌ CC(C)(Cl)c1nc(S)co1 + hydrogen chloride (Cl),-124.0
CC(C)c1nc(S)co1 + chlorine (ClCl) ⇌ CC(C)c1nc(S)c(Cl)o1 + hydrogen chloride (Cl),-105.8
CC(C)c1nc(S)co1 + chlorine (ClCl) ⇌ CC(CCl)c1nc(S)co1 + hydrogen chloride (Cl),-116.4
N#CC(N)(N)C[SiH3] + water (O) ⇌ NC(=O)C(N)(N)C[SiH3],-96.4
N#CC(N)(N)C[SiH3] + methane (C) ⇌ hydrogen cyanide (C#N) + CC(N)(N)C[SiH3],21.7
N#CC(N)(N)C[SiH3] + methane (C) ⇌ CC[SiH3] + N#CC(N)N,31.4
N#CC(N)(N)C[SiH3] + chlorine (ClCl) ⇌ N#CC(N)(N)C([SiH3])Cl + hydrogen chloride (Cl),-112.1
N=CCC1CO1 + methane (C) ⇌ methyloxirane (CC1CO1) + CC=N,9.3
N=CCC1CO1 + hydrogen ([H][H]) ⇌ NCCC1CO1,-95.6
N=CCC1CO1 + chlorine (ClCl) ⇌ N=CCC1OC1Cl + hydrogen chloride (Cl),-127.0
N=CCC1CO1 + methane (C) ⇌ C=N + ethyloxirane (CCC1CO1),32.3
COCSCCCl ⇌ C=CSCOC + hydrogen chloride (Cl),62.6
COCSCCCl + water (O) ⇌ COCSCCO + hydrogen chloride (Cl),15.3
COCSCCCl + methane (C) ⇌ chloroethane (CCCl) + COCSC,14.1
COCSCCCl + methane (C) ⇌ CCSCOC + chloromethane (CCl),20.9
COCCC(=O)C(=O)O + methanol (CO) ⇌ COCCC(O)(OC)C(=O)O,-62.7
COCCC(=O)C(=O)O + methylamine (CN) ⇌ CN=C(CCOC)C(=O)O + water (O),-30.1
COCCC(=O)C(=O)O + chlorine (ClCl) ⇌ COC(Cl)CC(=O)C(=O)O + hydrogen chloride (Cl),-140.3
COCCC(=O)C(=O)O + chlorine (ClCl) ⇌ O=C(O)C(=O)CCOCCl + hydrogen chloride (Cl),-134.1
NC(O)Cc1ccco1 + nitric acid (O[N+](=O)[O-]) ⇌ NC(O)Cc1occc1[N+](=O)[O-] + water (O),-118.3
NC(O)Cc1ccco1 + nitric acid (O[N+](=O)[O-]) ⇌ NC(O)Cc1ccc([N+](=O)[O-])o1 + water (O),-105.3
NC(O)Cc1ccco1 + chlorine (ClCl) ⇌ NC(O)(Cl)Cc1ccco1 + hydrogen chloride (Cl),-145.0
NC(O)Cc1ccco1 + methane (C) ⇌ 2-ethylfuran (CCc1ccco1) + NCO,35.5